# Computed deprotonation enthalpies (gas phase, 298.15 K, from a machine-learned potential, ±0.5 kcal/mol)

## CN(C)CN=CCC#N

| ion formed | atom | deprotonation enthalpy (kcal/mol) |
| --- | --- | --- |
| CN(C)CN=C[CH-]C#N | C | 340.7 |

## CN(C)CN=CCC=O

| ion formed | atom | deprotonation enthalpy (kcal/mol) |
| --- | --- | --- |
| CN(C)CN=C[CH-]C=O | C | 340.0 |

## CN(C)CN=CCN

| ion formed | atom | deprotonation enthalpy (kcal/mol) |
| --- | --- | --- |
| CN(C)CN=CC[NH-] | N | 387.0 |

## CN(C)CN=CCO

| ion formed | atom | deprotonation enthalpy (kcal/mol) |
| --- | --- | --- |
| CN(C)CN=CC[O-] | O | 369.9 |

## COC(=O)CC=NCF

| ion formed | atom | deprotonation enthalpy (kcal/mol) |
| --- | --- | --- |
| COC(=O)[CH-]C=NCF | C | 341.7 |

## COC(=O)CC=NCN

| ion formed | atom | deprotonation enthalpy (kcal/mol) |
| --- | --- | --- |
| COC(=O)[CH-]C=NCN | C | 344.9 |
| COC(=O)CC=NC[NH-] | N | 389.8 |

## COC(=O)CC=NCO

| ion formed | atom | deprotonation enthalpy (kcal/mol) |
| --- | --- | --- |
| COC(=O)[CH-]C=NCO | C | 340.5 |
| COC(=O)CC=NC[O-] | O | 362.3 |

## COC(=O)CC=NCS

| ion formed | atom | deprotonation enthalpy (kcal/mol) |
| --- | --- | --- |
| COC(=O)[CH-]C=NCS | C | 341.9 |
| COC(=O)CC=NC[S-] | S | 347.4 |

## COC(=O)CN=CCO

| ion formed | atom | deprotonation enthalpy (kcal/mol) |
| --- | --- | --- |
| COC(=O)[CH-]N=CCO | C | 352.2 |
| COC(=O)CN=CC[O-] | O | 366.1 |

## COCC=NCC=O

| ion formed | atom | deprotonation enthalpy (kcal/mol) |
| --- | --- | --- |
| COCC=N[CH-]C=O | C | 344.0 |